Reaction enthalpies from bond strengths (calculated, gas phase, 298.15 K, bond dissociation enthalpies in kcal/mol, ±0.6 kcal/mol)

O=[N+]([O-])c1cccc(S(=O)(=O)NCBr)c1 + C (methane) → CS(=O)(=O)c1cccc([N+](=O)[O-])c1 + NCBr
Broken: S-N in O=[N+]([O-])c1cccc(S(=O)(=O)NCBr)c1 75.3, C-H in C (methane) 104.7
Formed: S-C in CS(=O)(=O)c1cccc([N+](=O)[O-])c1 72.5, N-H in NCBr 104.2
ΔH = 180.0 - 176.7 = 3.3 kcal/mol